## Enthalpies of homolysis (computed, isolated molecules, 298.15 K, some bonds left out, ±0.5 kcal/mol)

### O=C(O)CNC1CO1

bond  radicals formed                         enthalpy of homolysis (kcal/mol)
C-N   [CH2]C(=O)O + [NH]C1CO1                 78.0
C-H   O=C(O)[CH]NC1CO1 + [H] (hydrogen atom)  81.2
C-C   O=[C]O + [CH2]NC1CO1                    86.1
C-N   [NH]CC(=O)O + [CH]1CO1                  93.5
N-H   O=C(O)C[N]C1CO1 + [H] (hydrogen atom)   97.3
C-H   O=C(O)CN[C]1CO1 + [H] (hydrogen atom)   100.8
C-H   O=C(O)CNC1[CH]O1 + [H] (hydrogen atom)  101.7
C-O   O=[C]CNC1CO1 + [OH] (hydroxyl radical)  110.1

### O=C(O)CNCC(=O)O

bond  radicals formed                           enthalpy of homolysis (kcal/mol)
C-N   [CH2]C(=O)O + [NH]CC(=O)O                 77.8
C-H   O=C(O)[CH]NCC(=O)O + [H] (hydrogen atom)  80.8
C-C   O=[C]O + [CH2]NCC(=O)O                    84.0
N-H   O=C(O)C[N]CC(=O)O + [H] (hydrogen atom)   97.3
C-O   O=[C]CNCC(=O)O + [OH] (hydroxyl radical)  108.0

### O=C(O)CNCCO

bond  radicals formed                           enthalpy of homolysis (kcal/mol)
C-N   [CH2]C(=O)O + [NH]CCO                     79.4
C-C   [CH2]NCC(=O)O + [CH2]O                    81.7
C-H   O=C(O)[CH]NCCO + [H] (hydrogen atom)      82.2
C-C   O=[C]O + [CH2]NCCO                        85.5
C-N   [NH]CC(=O)O + [CH2]CO                     85.6
C-H   O=C(O)CNC[CH]O + [H] (hydrogen atom)      93.7
C-H   O=C(O)CN[CH]CO + [H] (hydrogen atom)      93.7
C-O   [CH2]CNCC(=O)O + [OH] (hydroxyl radical)  96.4
N-H   O=C(O)C[N]CCO + [H] (hydrogen atom)       97.9
O-H   [O]CCNCC(=O)O + [H] (hydrogen atom)       107.0
C-O   O=[C]CNCCO + [OH] (hydroxyl radical)      109.1

### O=C(O)CNCCl

bond  radicals formed                       enthalpy of homolysis (kcal/mol)
C-Cl  [CH2]NCC(=O)O + [Cl] (chlorine atom)  81.6
C-N   [CH2]C(=O)O + [NH]CCl                 82.5
C-H   O=C(O)[CH]NCCl + [H] (hydrogen atom)  82.6
C-N   [NH]CC(=O)O + [CH2]Cl                 86.1
C-C   O=[C]O + [CH2]NCCl                    86.4
C-H   O=C(O)CN[CH]Cl + [H] (hydrogen atom)  96.0
N-H   O=C(O)C[N]CCl + [H] (hydrogen atom)   101.3
C-O   O=[C]CNCCl + [OH] (hydroxyl radical)  110.4
O-H   [O]C(=O)CNCCl + [H] (hydrogen atom)   111.9